Deprotonation enthalpies, calculated (isolated molecules, 298.15 K, ±0.02 eV)

CC(=O)CCN(C=O)CCO:

ion formed	atom	deprotonation enthalpy (eV)
CC(=O)[CH-]CN(C=O)CCO	C	15.045
[CH2-]C(=O)CCN(C=O)CCO	C	15.067
CC(=O)CCN(C=O)CC[O-]	O	15.574

O=[N+]([O-])C1CCOC1:

ion formed	atom	deprotonation enthalpy (eV)
O=[N+]([O-])[C-]1CCOC1	C	15.244

CC(C)(C)CNC(=O)C(N)CN:

ion formed	atom	deprotonation enthalpy (eV)
CC(C)(C)C[N-]C(=O)C(N)CN	N	15.385
CC(C)(C)CNC(=O)C([NH-])CN	N	16.273
CC(C)(C)CNC(=O)[C-](N)CN	C	16.289

C#CCOc1cc(C(=O)OC)c(C(C)(C)C=O)c(C(N)O)c1:

ion formed	atom	deprotonation enthalpy (eV)
C#CCOc1cc(C(=O)OC)c(C(C)(C)C=O)c(C(N)[O-])c1	O	15.429
[C-]#CCOc1cc(C(=O)OC)c(C(C)(C)C=O)c(C(N)O)c1	C	15.599

NC(=O)c1cccnc1C1CC1:

ion formed	atom	deprotonation enthalpy (eV)
[NH-]C(=O)c1cccnc1C1CC1	N	15.202

OCCc1ccc(S)o1:

ion formed	atom	deprotonation enthalpy (eV)
OCCc1ccc([S-])o1	S	14.434
[O-]CCc1ccc(S)o1	O	15.982